# Computed bond lengths and angles (gas phase, atoms numbered as in the SMILES, hydrogens last)

## c1nc2c([nH]1)CC2

bond: length (Å)
C1:N2: 1.320
N2:C3: 1.376
C3:C4: 1.341
C4:N5: 1.372
C4-C6: 1.518
C6-C7: 1.592
N5:C1: 1.382
C7-C3: 1.521

angle: value (degrees)
N2-C1-N5: 114.2
C1-N2-C3: 101.9
N2-C3-C4: 113.1
N2-C3-C7: 152.7
C4-C3-C7: 94.2
C3-C4-N5: 106.5
C3-C4-C6: 95.3
N5-C4-C6: 158.2
C4-N5-C1: 104.3
C4-C6-C7: 84.9
C6-C7-C3: 85.6

## S[C@@H]1C[C@@H]1c1ccncc1

bond: length (Å)
S1-C2: 1.776
C2-C3: 1.500
C3-C4: 1.501
C4-C5: 1.481
C5:C6: 1.394
C6:C7: 1.388
C7:N8: 1.335
N8:C9: 1.335
C9:C10: 1.389
C4-C2: 1.524
C10:C5: 1.393

angle: value (degrees)
S1-C2-C3: 117.4
S1-C2-C4: 122.2
C3-C2-C4: 59.5
C2-C3-C4: 61.0
C3-C4-C5: 123.6
C3-C4-C2: 59.5
C5-C4-C2: 122.7
C4-C5-C6: 119.0
C4-C5-C10: 124.2
C6-C5-C10: 116.8
C5-C6-C7: 119.7
C6-C7-N8: 123.8
C7-N8-C9: 116.3
N8-C9-C10: 124.3

## c1cc2ocnc2nn1

bond: length (Å)
C1:C2: 1.397
C2:C3: 1.368
C3:O4: 1.357
O4:C5: 1.376
C5:N6: 1.281
N6:C7: 1.398
C7:N8: 1.322
N8:N9: 1.332
N9:C1: 1.340
C7:C3: 1.395

angle: value (degrees)
C2-C1-N9: 125.8
C1-C2-C3: 112.3
C2-C3-O4: 131.5
C2-C3-C7: 120.2
O4-C3-C7: 108.3
C3-O4-C5: 102.9
O4-C5-N6: 117.1
C5-N6-C7: 103.2
N6-C7-N8: 126.7
N6-C7-C3: 108.6
N8-C7-C3: 124.7
C7-N8-N9: 116.3
N8-N9-C1: 120.7

## C#Cc1ncnc2cn(C#C)c(CC)c12

bond: length (Å)
C1#C2: 1.206
C2-C3: 1.435
C3:N4: 1.314
N4:C5: 1.376
C5:N6: 1.304
N6:C7: 1.365
C7:C8: 1.374
C8:N9: 1.386
N9-C10: 1.354
C10#C11: 1.202
N9:C12: 1.382
C12-C13: 1.488
C13-C14: 1.529
C12:C15: 1.386
C15:C3: 1.421
C15:C7: 1.437

angle: value (degrees)
C1-C2-C3: 178.5
C2-C3-N4: 118.0
C2-C3-C15: 121.4
N4-C3-C15: 120.7
C3-N4-C5: 117.6
N4-C5-N6: 128.8
C5-N6-C7: 114.1
N6-C7-C8: 129.4
N6-C7-C15: 122.7
C8-C7-C15: 107.8
C7-C8-N9: 106.1
C8-N9-C10: 123.6
C8-N9-C12: 112.3
C10-N9-C12: 124.0

## O=C(N[C@@H]1CCc2cncnc21)c1ccc[nH]1

bond: length (Å)
O1=C2: 1.227
C2-N3: 1.357
N3-C4: 1.441
C4-C5: 1.538
C5-C6: 1.545
C6-C7: 1.504
C7:C8: 1.381
C8:N9: 1.342
N9:C10: 1.330
C10:N11: 1.341
N11:C12: 1.325
C2-C13: 1.466
C13:C14: 1.382
C14:C15: 1.415
C15:C16: 1.380
C16:N17: 1.359
C12-C4: 1.503
N17:C13: 1.365
C12:C7: 1.390

angle: value (degrees)
O1-C2-N3: 122.3
O1-C2-C13: 121.1
N3-C2-C13: 116.6
C2-N3-C4: 120.0
N3-C4-C5: 116.0
N3-C4-C12: 110.8
C5-C4-C12: 101.8
C4-C5-C6: 104.5
C5-C6-C7: 102.2
C6-C7-C8: 133.7
C6-C7-C12: 110.1
C8-C7-C12: 116.2
C7-C8-N9: 121.1
C8-N9-C10: 117.0